**Calculated proton affinities of CN(C=O)CP(C)C (isolated molecules, 298.15 K, from a machine-learned potential, ±0.5 kcal/mol)**

| ion formed | atom | proton affinity (kcal/mol) |
| --- | --- | --- |
| CN(C=O)C[PH+](C)C | P | 226.7 |
| CN(C=[OH+])CP(C)C | O | 216.6 |